# Bond dissociation enthalpy by substituent (computed, gas phase, 298.15 K, machine-learned potential, ±0.02 eV)

substituent	molecule	product	bond dissociation enthalpy (eV)
trifluoromethoxy	O=C(O)Cc1cc(OC(F)(F)F)[nH]n1	O=C(O)CC1=N[N]C(OC(F)(F)F)=C1 + [H]	4.343
dimethylphosphino	CP(C)c1cc(CC(=O)O)n[nH]1	CP(C)C1=CC(CC(=O)O)=N[N]1 + [H]	4.389
isopropyl	CC(C)c1cc(CC(=O)O)n[nH]1	CC(C)C1=CC(CC(=O)O)=N[N]1 + [H]	4.486
aminomethyl	NCc1cc(CC(=O)O)n[nH]1	NCC1=CC(CC(=O)O)=N[N]1 + [H]	4.593
fluoromethyl	O=C(O)Cc1cc(CF)[nH]n1	O=C(O)CC1=N[N]C(CF)=C1 + [H]	4.599
carbamoyl	NC(=O)c1cc(CC(=O)O)n[nH]1	NC(=O)C1=CC(CC(=O)O)=N[N]1 + [H]	4.625
H	O=C(O)Cc1cc[nH]n1	O=C(O)CC1=N[N]C=C1 + [H]	4.628
dihydroxyboryl	O=C(O)Cc1cc(B(O)O)[nH]n1	O=C(O)CC1=N[N]C(B(O)O)=C1 + [H]	4.662

substituent	molecule	product	bond dissociation enthalpy (eV)
tert-butyl	CCCOc1cccc(C(C)(C)C)c1	CCCOc1[c]c(C(C)(C)C)ccc1 + [H]	4.827
dimethylamino	CCCOc1cccc(N(C)C)c1	CCCOc1[c]c(N(C)C)ccc1 + [H]	4.831
carbamoyl	CCCOc1cccc(C(N)=O)c1	CCCOc1[c]c(C(N)=O)ccc1 + [H]	4.850
vinyl	C=Cc1cccc(OCCC)c1	C=Cc1[c]c(OCCC)ccc1 + [H]	4.859
H	CCCOc1ccccc1	CCCOc1[c]cccc1 + [H]	4.881
mercapto	CCCOc1cccc(S)c1	CCCOc1[c]c(S)ccc1 + [H]	4.902
ethynyl	C#Cc1cccc(OCCC)c1	C#Cc1[c]c(OCCC)ccc1 + [H]	4.939
formyl	CCCOc1cccc(C=O)c1	CCCOc1[c]c(C=O)ccc1 + [H]	4.957

substituent	molecule	product	bond dissociation enthalpy (eV)
methylsulfonyl	CS(=O)(=O)CC(O)Cc1ccccc1	CS(=O)(=O)C[C](O)Cc1ccccc1 + [H]	3.971
amino	NCC(O)Cc1ccccc1	NC[C](O)Cc1ccccc1 + [H]	4.027
nitro	O=[N+]([O-])CC(O)Cc1ccccc1	O=[N+]([O-])C[C](O)Cc1ccccc1 + [H]	4.051
ethyl	CCCC(O)Cc1ccccc1	CCC[C](O)Cc1ccccc1 + [H]	4.076
formyl	O=CCC(O)Cc1ccccc1	O=CC[C](O)Cc1ccccc1 + [H]	4.078
4-chlorophenyl	OC(Cc1ccccc1)Cc1ccc(Cl)cc1	O[C](Cc1ccccc1)Cc1ccc(Cl)cc1 + [H]	4.087
cyclopropyl	OC(Cc1ccccc1)CC1CC1	O[C](Cc1ccccc1)CC1CC1 + [H]	4.090
cyano	N#CCC(O)Cc1ccccc1	N#CC[C](O)Cc1ccccc1 + [H]	4.130